## Conformers, computed (gas phase, atoms numbered as in the SMILES, hydrogens last, ±0.1 kcal/mol)

### C=C[C@H](N/C=C\N(C)C)C(=O)O

conformer	shape	energy above the lowest (kcal/mol)
1	C1-C2-C3-N4 -107°; C2-C3-N4-C5 80°; C3-N4-C5-C6 -140°; C5-C6-N7-C8 -93°; C2-C3-C10-O11 -33°	0.00
2	C1-C2-C3-N4 12°; C2-C3-N4-C5 155°; C3-N4-C5-C6 31°; C5-C6-N7-C8 117°; C2-C3-C10-O11 -74°	0.04
3	C1-C2-C3-N4 -8°; C2-C3-N4-C5 168°; C3-N4-C5-C6 -51°; C5-C6-N7-C8 172°; C2-C3-C10-O11 -71°	0.50
4	C1-C2-C3-N4 -118°; C2-C3-N4-C5 67°; C3-N4-C5-C6 149°; C5-C6-N7-C8 83°; C2-C3-C10-O11 -10°	0.52
5	C1-C2-C3-N4 -101°; C2-C3-N4-C5 -46°; C3-N4-C5-C6 -34°; C5-C6-N7-C8 -107°; C2-C3-C10-O11 -28°	2.54

### C=C[C@H](N/C=C/N(C)C)[C@H]1CO1

conformer	shape	energy above the lowest (kcal/mol)
1	C1-C2-C3-N4 -143°; C2-C3-N4-C5 76°; C3-N4-C5-C6 -9°; C5-C6-N7-C8 4°; C2-C3-C10-C11 85°; hydrogen bond N4-H···O12 2.20 Å	0.00
2	C1-C2-C3-N4 -128°; C2-C3-N4-C5 68°; C3-N4-C5-C6 129°; C5-C6-N7-C8 -134°; C2-C3-C10-C11 88°	0.13
3	C1-C2-C3-N4 -114°; C2-C3-N4-C5 62°; C3-N4-C5-C6 -131°; C5-C6-N7-C8 -8°; C2-C3-C10-C11 -20°	1.14
4	C1-C2-C3-N4 -127°; C2-C3-N4-C5 172°; C3-N4-C5-C6 -128°; C5-C6-N7-C8 -141°; C2-C3-C10-C11 -143°	1.79
5	C1-C2-C3-N4 13°; C2-C3-N4-C5 69°; C3-N4-C5-C6 4°; C5-C6-N7-C8 -135°; C2-C3-C10-C11 -5°	2.38

### C=C[C@H](N/C=C\N(C)C)[C@H]1CO1

conformer	shape	energy above the lowest (kcal/mol)
1	C1-C2-C3-N4 0°; C2-C3-N4-C5 77°; C3-N4-C5-C6 -148°; C5-C6-N7-C8 -85°; C2-C3-C10-C11 -138°	0.00
2	C1-C2-C3-N4 9°; C2-C3-N4-C5 172°; C3-N4-C5-C6 -150°; C5-C6-N7-C8 -82°; C2-C3-C10-C11 -138°	0.64
3	C1-C2-C3-N4 -128°; C2-C3-N4-C5 173°; C3-N4-C5-C6 -149°; C5-C6-N7-C8 -81°; C2-C3-C10-C11 -142°	0.88
4	C1-C2-C3-N4 -10°; C2-C3-N4-C5 173°; C3-N4-C5-C6 -46°; C5-C6-N7-C8 170°; C2-C3-C10-C11 -140°	1.14
5	C1-C2-C3-N4 -127°; C2-C3-N4-C5 173°; C3-N4-C5-C6 152°; C5-C6-N7-C8 -149°; C2-C3-C10-C11 106°	1.25

### C=C[C@H](N/C=C\N(C)C)[C@@H]1CO1

conformer	shape	energy above the lowest (kcal/mol)
1	C1-C2-C3-N4 118°; C2-C3-N4-C5 151°; C3-N4-C5-C6 149°; C5-C6-N7-C8 -152°; C2-C3-C10-C11 143°	0.00
2	C1-C2-C3-N4 -7°; C2-C3-N4-C5 -65°; C3-N4-C5-C6 151°; C5-C6-N7-C8 -150°; C2-C3-C10-C11 26°	0.83
3	C1-C2-C3-N4 -137°; C2-C3-N4-C5 -63°; C3-N4-C5-C6 150°; C5-C6-N7-C8 -152°; C2-C3-C10-C11 14°	1.93
4	C1-C2-C3-N4 -2°; C2-C3-N4-C5 -65°; C3-N4-C5-C6 153°; C5-C6-N7-C8 -149°; C2-C3-C10-C11 -87°	2.51
5	C1-C2-C3-N4 -129°; C2-C3-N4-C5 68°; C3-N4-C5-C6 150°; C5-C6-N7-C8 -140°; C2-C3-C10-C11 -103°	3.26

### C=C[C@H](N/C=C/N(C)C)OC

conformer	shape	energy above the lowest (kcal/mol)
1	C1-C2-C3-N4 -18°; C2-C3-N4-C5 177°; C3-N4-C5-C6 -4°; C5-C6-N7-C8 -139°; C2-C3-O10-C11 72°	0.00
2	C1-C2-C3-N4 -20°; C2-C3-N4-C5 159°; C3-N4-C5-C6 148°; C5-C6-N7-C8 7°; C2-C3-O10-C11 -167°	0.62
3	C1-C2-C3-N4 -113°; C2-C3-N4-C5 -57°; C3-N4-C5-C6 133°; C5-C6-N7-C8 -135°; C2-C3-O10-C11 -171°	1.51
4	C1-C2-C3-N4 -132°; C2-C3-N4-C5 168°; C3-N4-C5-C6 -135°; C5-C6-N7-C8 4°; C2-C3-O10-C11 57°	2.23
5	C1-C2-C3-N4 -118°; C2-C3-N4-C5 -56°; C3-N4-C5-C6 -26°; C5-C6-N7-C8 6°; C2-C3-O10-C11 -178°	2.25

### C=C[C@H](N/C=C\N(C)C)OC

conformer	shape	energy above the lowest (kcal/mol)
1	C1-C2-C3-N4 -127°; C2-C3-N4-C5 176°; C3-N4-C5-C6 155°; C5-C6-N7-C8 85°; C2-C3-O10-C11 -74°	0.00
2	C1-C2-C3-N4 -16°; C2-C3-N4-C5 -58°; C3-N4-C5-C6 157°; C5-C6-N7-C8 -149°; C2-C3-O10-C11 -169°	0.22
3	C1-C2-C3-N4 -18°; C2-C3-N4-C5 157°; C3-N4-C5-C6 -42°; C5-C6-N7-C8 169°; C2-C3-O10-C11 -168°	1.57
4	C1-C2-C3-N4 114°; C2-C3-N4-C5 177°; C3-N4-C5-C6 -48°; C5-C6-N7-C8 -64°; C2-C3-O10-C11 -88°	1.69
5	C1-C2-C3-N4 -102°; C2-C3-N4-C5 65°; C3-N4-C5-C6 43°; C5-C6-N7-C8 -166°; C2-C3-O10-C11 -166°	1.91